Geometry of Cc1cccc(O)c1[C@H](O)[C@@]1(CN)CC[C@H]2CSC[C@H]2C1, C17H25NO2S, calculated (isolated molecules, Å, at the energy minimum):

46
Cc1cccc(O)c1[C@H](O)[C@@]1(CN)CC[C@H]2CSC[C@H]2C1 C17H25NO2S
C 0.214 -0.230 3.149
C -0.327 -1.458 2.456
C -0.109 -2.682 3.080
C -0.639 -3.854 2.554
C -1.400 -3.805 1.406
C -1.625 -2.590 0.750
O -2.427 -2.682 -0.331
C -1.069 -1.394 1.252
C -1.325 -0.046 0.604
O -2.703 0.131 0.257
C -0.466 0.326 -0.631
C -0.570 -0.672 -1.787
N -1.946 -0.886 -2.250
C -0.881 1.742 -1.070
C 0.044 2.347 -2.124
C 1.515 2.322 -1.710
C 1.829 3.309 -0.581
S 3.336 2.714 0.252
C 3.362 1.130 -0.652
C 1.964 0.938 -1.230
C 1.002 0.382 -0.180
H 0.999 0.266 2.581
H 0.635 -0.516 4.110
H -0.569 0.505 3.339
H 0.465 -2.710 3.996
H -0.468 -4.799 3.051
H -1.845 -4.692 0.979
H -2.389 -1.907 -0.946
H -1.071 0.716 1.345
H -3.227 -0.375 0.881
H -0.176 -1.635 -1.451
H 0.077 -0.332 -2.599
H -2.460 -0.018 -2.291
H -1.953 -1.303 -3.170
H -1.909 1.752 -1.430
H -0.885 2.374 -0.177
H -0.067 1.807 -3.068
H -0.264 3.375 -2.326
H 2.134 2.598 -2.568
H 2.001 4.310 -0.970
H 1.020 3.359 0.147
H 3.635 0.335 0.040
H 4.108 1.179 -1.443
H 2.029 0.255 -2.079
H 1.068 1.027 0.699
H 1.332 -0.612 0.132

Rotational constants (GHz): 0.470, 0.207, 0.168